Enthalpies of homolysis, computed (gas phase, 298.15 K, ±2 kJ/mol)

**C#CCC(C=C)NC=C**

bond  radicals formed          enthalpy of homolysis (kJ/mol)
C-H   [C]#CCC(C=C)NC=C + [H]   558
C-C   [C]#C + [CH2]C(C=C)NC=C  530
C-H   [CH]=CNC(C=C)CC#C + [H]  471
C-H   [CH]=CC(CC#C)NC=C + [H]  468
C-H   C#CCC([C]=C)NC=C + [H]   457
C-H   C#CCC(C=C)N[C]=C + [H]   452
C-N   C#CCC([NH])C=C + [CH]=C  421
C-C   C#CC[CH]NC=C + [CH]=C    386
C-H   C#C[CH]C(C=C)NC=C + [H]  377
N-H   C#CCC(C=C)[N]C=C + [H]   361
C-H   C#CC[C](C=C)NC=C + [H]   345
C-N   C#CC[CH]C=C + C=C[NH]    247
C-C   C#C[CH2] + C=C[CH]NC=C   240

**C=CC(C=O)NC=CO**

bond  radicals formed          enthalpy of homolysis (kJ/mol)
C-H   C=CC(C=O)NC=[C]O + [H]   467
C-H   [CH]=CC(C=O)NC=CO + [H]  466
C-H   C=[C]C(C=O)NC=CO + [H]   460
C-O   [CH]=CNC(C=C)C=O + [OH]  457
C-H   C=CC(C=O)N[C]=CO + [H]   446
C-N   C=CC([NH])C=O + [CH]=CO  420
C-H   C=CC([C]=O)NC=CO + [H]   381
N-H   C=CC(C=O)[N]C=CO + [H]   326
C-C   [CH]=C + O=C[CH]NC=CO    317
O-H   C=CC(C=O)NC=C[O] + [H]   294
C-H   C=C[C](C=O)NC=CO + [H]   294
C-C   C=C[CH]NC=CO + [CH]=O    255
C-N   C=C[CH]C=O + [NH]C=CO    173